**Vibrations of c1ccc2c(c1)ccc1c(N[C@H]3CCCCO3)cccc12, C19H19NO, computed (gas phase, harmonic)**

Frequencies (harmonic, cm-1): 25, 50, 63, 81, 101, 149, 181, 204, 236, 237, 256, 276, 320, 347, 409, 418, 439, 453, 477, 492, 497, 509, 532, 546, 561, 590, 608, 633, 638, 714, 718, 729, 756, 763, 811, 825, 834, 836, 862, 878, 879, 886, 888, 911, 928, 963, 965, 976, 978, 997, 1008, 1053, 1059, 1080, 1092, 1107, 1121, 1150, 1157, 1174, 1188, 1198, 1206, 1217, 1231, 1240, 1256, 1284, 1292, 1304, 1315, 1321, 1342, 1366, 1373, 1383, 1390, 1392, 1410, 1417, 1434, 1458, 1479, 1481, 1488, 1496, 1499, 1508, 1518, 1550, 1573, 1626, 1645, 1659, 1669, 2969, 2984, 3025, 3031, 3039, 3084, 3092, 3099, 3109, 3174, 3176, 3185, 3187, 3202, 3204, 3210, 3222, 3228, 3590
Zero-point energy: 212.2 kcal/mol
Entropy at 298.15 K (vibrations below 60 cm^-1 counted as 60): 537.6 J/(mol K)
Rotational constants (GHz): 0.979, 0.140, 0.126